**Computed geometry and vibrations of CC(=O)O[C@@H](CC(C)C)B(O)O, C7H15BO4 (isolated molecules, Å, at the energy minimum)**

27
CC(=O)O[C@@H](CC(C)C)B(O)O C7H15BO4
C -0.450 0.905 -0.710
H 0.511 -3.450 0.973
O -1.031 1.115 3.123
C -0.210 0.529 0.738
H -0.381 0.426 3.320
H 2.279 0.196 -0.561
H 0.104 1.620 -3.309
H 2.513 0.005 -2.293
C 0.030 -1.583 1.846
H -2.359 2.781 2.035
H -1.198 -3.255 1.339
C -0.012 0.548 -3.139
C 0.431 0.182 -1.728
H -0.295 1.983 -0.799
C 1.908 0.507 -1.537
B -1.090 1.351 1.791
O -1.903 2.334 1.318
C -0.194 -3.059 1.704
O -0.495 -0.909 0.830
H 0.292 -0.894 -1.593
O 0.631 -1.069 2.767
H 0.846 0.653 0.995
H 0.585 0.025 -3.886
H -1.059 0.294 -3.302
H -0.028 -3.544 2.659
H -1.502 0.729 -0.946
H 2.077 1.581 -1.635

Frequencies (harmonic, cm-1): 25, 45, 54, 78, 85, 93, 167, 192, 223, 230, 248, 281, 312, 316, 406, 412, 417, 488, 525, 587, 621, 643, 688, 780, 791, 844, 870, 930, 943, 970, 979, 981, 1037, 1050, 1074, 1083, 1114, 1151, 1181, 1203, 1242, 1287, 1300, 1339, 1359, 1380, 1397, 1409, 1415, 1419, 1427, 1457, 1474, 1480, 1489, 1495, 1502, 1512, 1518, 1755, 3025, 3026, 3030, 3039, 3046, 3066, 3081, 3097, 3103, 3109, 3111, 3144, 3182, 3705, 3845
Zero-point energy: 143.5 kcal/mol
Entropy at 298.15 K (vibrations below 60 cm^-1 counted as 60): 500.5 J/(mol K)
Rotational constants (GHz): 1.022, 0.658, 0.464